**Calculated bond strengths (isolated molecules, 298.15 K, some bonds left out, from a machine-learned potential, ±1.8 kJ/mol)**

O=CCC(O)c1ccc(F)cc1

bond: radicals formed; bond dissociation enthalpy (kJ/mol)
C-C: [CH2]C=O + O[CH]c1ccc(F)cc1; 293
C-H: O=CC[C](O)c1ccc(F)cc1 + [H] (hydrogen atom); 351
C-O: O=CC[CH]c1ccc(F)cc1 + [OH] (hydroxyl radical); 360
C-C: [CH]=O (formyl radical) + [CH2]C(O)c1ccc(F)cc1; 362
C-H: O=[C]CC(O)c1ccc(F)cc1 + [H] (hydrogen atom); 377
C-H: O=C[CH]C(O)c1ccc(F)cc1 + [H] (hydrogen atom); 391
C-C: O=CC[CH]O + Fc1cc[c]cc1; 417
O-H: [O]C(CC=O)c1ccc(F)cc1 + [H] (hydrogen atom); 454
C-H: O=CCC(O)c1[c]cc(F)cc1 + [H] (hydrogen atom); 470
C-H: O=CCC(O)c1c[c]c(F)cc1 + [H] (hydrogen atom); 482
C-F: O=CCC(O)c1cc[c]cc1 + [F] (fluorine atom); 530

C=C(C)C(O)Cl

C-Cl: C=C(C)[CH]O + [Cl] (chlorine atom); 293
C-O: C=C(C)[CH]Cl + [OH] (hydroxyl radical); 348
C-H: C=C(C)[C](O)Cl + [H] (hydrogen atom); 354
C-H: [CH2]C(=C)C(O)Cl + [H] (hydrogen atom); 377
C-C: C=[C]C + O[CH]Cl; 401
C-C: C=[C]C(O)Cl + [CH3] (methyl radical); 424
O-H: C=C(C)C([O])Cl + [H] (hydrogen atom); 448
C-H: [CH]=C(C)C(O)Cl + [H] (hydrogen atom); 471

CC(=O)NC(O)Cl

C-Cl: CC(=O)N[CH]O + [Cl] (chlorine atom); 332
C-C: [CH3] (methyl radical) + O=[C]NC(O)Cl; 381
C-H: CC(=O)N[C](O)Cl + [H] (hydrogen atom); 390
C-N: C[C]=O (acetyl radical) + [NH]C(O)Cl; 401
C-O: CC(=O)N[CH]Cl + [OH] (hydroxyl radical); 401
C-N: CC([NH])=O + O[CH]Cl; 403
C-H: [CH2]C(=O)NC(O)Cl + [H] (hydrogen atom); 412
N-H: CC(=O)[N]C(O)Cl + [H] (hydrogen atom); 462

CC(C)(C)C(O)Cl

C-Cl: CC(C)(C)[CH]O + [Cl] (chlorine atom); 355
C-C: [CH3] (methyl radical) + C[C](C)C(O)Cl; 357
C-C: C[C](C)C (tert-butyl radical) + O[CH]Cl; 358
C-H: CC(C)(C)[C](O)Cl + [H] (hydrogen atom); 397
C-O: CC(C)(C)[CH]Cl + [OH] (hydroxyl radical); 403
C-H: [CH2]C(C)(C)C(O)Cl + [H] (hydrogen atom); 430
O-H: CC(C)(C)C([O])Cl + [H] (hydrogen atom); 440

COC(=O)C(O)Cl

C-Cl: COC(=O)[CH]O + [Cl] (chlorine atom); 291
C-H: COC(=O)[C](O)Cl + [H] (hydrogen atom); 365
C-C: CO[C]=O + O[CH]Cl; 369
C-O: COC(=O)[CH]Cl + [OH] (hydroxyl radical); 381
C-H: [CH2]OC(=O)C(O)Cl + [H] (hydrogen atom); 420
C-O: C[O] (methoxy radical) + O=[C]C(O)Cl; 430
O-H: COC(=O)C([O])Cl + [H] (hydrogen atom); 464

COCC(O)Cl

C-Cl: COC[CH]O + [Cl] (chlorine atom); 345
C-O: [CH3] (methyl radical) + [O]CC(O)Cl; 352
C-C: [CH2]OC + O[CH]Cl; 355
C-O: C[O] (methoxy radical) + [CH2]C(O)Cl; 359
C-H: CO[CH]C(O)Cl + [H] (hydrogen atom); 395
C-H: COC[C](O)Cl + [H] (hydrogen atom); 400
C-H: [CH2]OCC(O)Cl + [H] (hydrogen atom); 407
C-O: COC[CH]Cl + [OH] (hydroxyl radical); 407
O-H: COCC([O])Cl + [H] (hydrogen atom); 438

CP(C)C(O)Cl

C-P: C[P]C + O[CH]Cl; 286
C-P: [CH3] (methyl radical) + C[P]C(O)Cl; 316
C-Cl: CP(C)[CH]O + [Cl] (chlorine atom); 332
C-O: CP(C)[CH]Cl + [OH] (hydroxyl radical); 379
C-H: CP(C)[C](O)Cl + [H] (hydrogen atom); 387
O-H: CP(C)C([O])Cl + [H] (hydrogen atom); 394
C-H: [CH2]P(C)C(O)Cl + [H] (hydrogen atom); 411

CS(=O)(=O)C(O)Cl

C-S: C[S](=O)=O + O[CH]Cl; 266
C-S: [CH3] (methyl radical) + O=[S](=O)C(O)Cl; 302
C-Cl: CS(=O)(=O)[CH]O + [Cl] (chlorine atom); 319
C-H: CS(=O)(=O)[C](O)Cl + [H] (hydrogen atom); 391
C-O: CS(=O)(=O)[CH]Cl + [OH] (hydroxyl radical); 398
C-H: [CH2]S(=O)(=O)C(O)Cl + [H] (hydrogen atom); 437